Calculated reaction energies (gas phase, 298.15 K, from a machine-learned potential, ±3 kJ/mol):

reaction: type; ΔH (kJ/mol); Gibbs energy of reaction (kJ/mol); log10 K
- NC(=O)c1cc(CC(=O)O)n[nH]1 + ClCl (chlorine) = NC(=O)c1cc(C(Cl)C(=O)O)n[nH]1 + Cl (hydrogen chloride): chlorination of a saturated carbon; -100.8; -99.0; 17.3
- NC(=O)c1cc(CC(=O)O)n[nH]1 + CO (methanol) = COC(=O)Cc1cc(C(N)=O)[nH]n1 + O (water): esterification with methanol; -21.1; -15.5; 2.7
- NC(=O)c1cc(CC(=O)O)n[nH]1 + C (methane) = CCc1cc(C(N)=O)[nH]n1 + O=CO (formic acid): exchange of groups with methane; 37.9; 26.4; -4.6
- NC(=O)c1cc(CC(=O)O)n[nH]1 + ClCl (chlorine) = NC(=O)c1[nH]nc(CC(=O)O)c1Cl + Cl (hydrogen chloride): chlorination of the aromatic ring; -114.6; -110.7; 19.4